Calculated proton affinities (isolated molecules, 298.15 K, ±0.02 eV):

**COC1CCCC(N)N1**

ion formed	atom	proton affinity (eV)
COC1CCCC(N)[NH2+]1	N	9.929
COC1CCCC([NH3+])N1	N	9.610

**CCC(O)C(=O)OCCO**

ion formed	atom	proton affinity (eV)
CCC(O)C(=[OH+])OCCO	O	8.904
CCC([OH2+])C(=O)OCCO	O	8.550
CCC(O)C(=O)[OH+]CCO	O	8.249

**CSc1ccc2c(C(N)=O)c[nH]c2c1**

ion formed	atom	proton affinity (eV)
CSc1ccc2c(C(N)=[OH+])c[nH]c2c1	O	9.614
C[SH+]c1ccc2c(C(N)=O)c[nH]c2c1	S	8.995